**Enthalpies of homolysis (calculated, gas phase, 298.15 K, some bonds left out, ±0.5 kcal/mol)**

**C=COC(C=CCCl)C1CO1**

| bond | radicals formed | enthalpy of homolysis (kcal/mol) |
| --- | --- | --- |
| C-H | [CH]=COC(C=CCCl)C1CO1 + hydrogen atom, [H] | 112.9 |
| C-H | C=COC([C]=CCCl)C1CO1 + hydrogen atom, [H] | 110.1 |
| C-H | C=[C]OC(C=CCCl)C1CO1 + hydrogen atom, [H] | 109.9 |
| C-H | C=COC(C=[C]CCl)C1CO1 + hydrogen atom, [H] | 109.7 |
| C-H | C=COC(C=CCCl)[C]1CO1 + hydrogen atom, [H] | 103.8 |
| C-H | C=COC(C=CCCl)C1[CH]O1 + hydrogen atom, [H] | 103.6 |
| C-O | vinyl radical, [CH]=C + [O]C(C=CCCl)C1CO1 | 101.3 |
| C-C | [CH]=CC(OC=C)C1CO1 + [CH2]Cl | 100.0 |
| C-C | C=CO[CH]C1CO1 + [CH]=CCCl | 96.8 |
| C-H | C=COC(C=C[CH]Cl)C1CO1 + hydrogen atom, [H] | 84.8 |
| C-H | C=CO[C](C=CCCl)C1CO1 + hydrogen atom, [H] | 81.6 |
| C-C | C=CO[CH]C=CCCl + [CH]1CO1 | 78.0 |
| C-Cl | [CH2]C=CC(OC=C)C1CO1 + chlorine atom, [Cl] | 69.6 |
| C-O | C=C[O] + ClCC=C[CH]C1CO1 | 48.6 |

**COc1cc(OC(C)Cl)ccn1**

| bond | radicals formed | enthalpy of homolysis (kcal/mol) |
| --- | --- | --- |
| C-H | COc1cc(OC(C)Cl)[c]cn1 + hydrogen atom, [H] | 115.2 |
| C-H | COc1[c]c(OC(C)Cl)ccn1 + hydrogen atom, [H] | 115.0 |
| C-H | COc1cc(OC(C)Cl)c[c]n1 + hydrogen atom, [H] | 108.5 |
| C-O | methoxy radical, C[O] + CC(Cl)Oc1c[c]ncc1 | 104.8 |
| C-H | [CH2]C(Cl)Oc1ccnc(OC)c1 + hydrogen atom, [H] | 102.8 |
| C-O | COc1c[c]ccn1 + CC([O])Cl | 102.4 |
| C-H | [CH2]Oc1cc(OC(C)Cl)ccn1 + hydrogen atom, [H] | 98.5 |
| C-H | COc1cc(O[C](C)Cl)ccn1 + hydrogen atom, [H] | 96.5 |
| C-C | COc1cc(O[CH]Cl)ccn1 + methyl radical, [CH3] | 91.1 |
| C-Cl | C[CH]Oc1ccnc(OC)c1 + chlorine atom, [Cl] | 83.4 |
| C-O | COc1cc([O])ccn1 + C[CH]Cl | 74.7 |
| C-O | methyl radical, [CH3] + CC(Cl)Oc1ccnc([O])c1 | 74.5 |

**CC(C)(C)C1CCC1CC#N**

| bond | radicals formed | enthalpy of homolysis (kcal/mol) |
| --- | --- | --- |
| C-C | [CH2]C1CCC1C(C)(C)C + [C]#N | 120.8 |
| C-H | [CH2]C(C)(C)C1CCC1CC#N + hydrogen atom, [H] | 102.0 |
| C-H | CC(C)(C)C1C[CH]C1CC#N + hydrogen atom, [H] | 100.7 |
| C-H | CC(C)(C)C1[CH]CC1CC#N + hydrogen atom, [H] | 100.0 |
| C-H | CC(C)(C)C1CC[C]1CC#N + hydrogen atom, [H] | 99.8 |
| C-H | CC(C)(C)[C]1CCC1CC#N + hydrogen atom, [H] | 98.4 |
| C-H | CC(C)(C)C1CCC1[CH]C#N + hydrogen atom, [H] | 91.6 |
| C-C | tert-butyl radical, C[C](C)C + N#CCC1[CH]CC1 | 88.4 |
| C-C | methyl radical, [CH3] + C[C](C)C1CCC1CC#N | 86.1 |
| C-C | CC(C)(C)C1[CH]CC1 + [CH2]C#N | 85.0 |

**C=CCCC(=O)S**

| bond | radicals formed | enthalpy of homolysis (kcal/mol) |
| --- | --- | --- |
| C-H | [CH]=CCCC(=O)S + hydrogen atom, [H] | 110.8 |
| C-H | C=[C]CCC(=O)S + hydrogen atom, [H] | 108.1 |
| C-C | vinyl radical, [CH]=C + [CH2]CC(=O)S | 100.6 |
| C-H | C=CC[CH]C(=O)S + hydrogen atom, [H] | 92.9 |
| S-H | C=CCCC(=O)[S] + hydrogen atom, [H] | 88.7 |
| C-H | C=C[CH]CC(=O)S + hydrogen atom, [H] | 85.8 |
| C-C | [CH2]CC=C + O=[C]S | 81.8 |
| C-S | C=CCC[C]=O + sulfanyl radical, [SH] | 74.4 |
| C-C | allyl radical, [CH2]C=C + [CH2]C(=O)S | 70.4 |

**CC(N)(C#N)S(C)(=O)=O**

| bond | radicals formed | enthalpy of homolysis (kcal/mol) |
| --- | --- | --- |
| N-H | CC([NH])(C#N)S(C)(=O)=O + hydrogen atom, [H] | 105.7 |
| C-H | [CH2]S(=O)(=O)C(C)(N)C#N + hydrogen atom, [H] | 104.2 |
| C-C | C[C](N)S(C)(=O)=O + [C]#N | 104.0 |
| C-H | [CH2]C(N)(C#N)S(C)(=O)=O + hydrogen atom, [H] | 103.3 |
| C-N | C[C](C#N)S(C)(=O)=O + amino radical, [NH2] | 80.6 |
| C-C | methyl radical, [CH3] + CS(=O)(=O)[C](N)C#N | 75.1 |
| C-S | C[C](N)C#N + C[S](=O)=O | 52.6 |

**C#Cc1cocc1CC**

| bond | radicals formed | enthalpy of homolysis (kcal/mol) |
| --- | --- | --- |
| C-C | [C]#C + CCc1[c]coc1 | 147.4 |
| C-H | [C]#Cc1cocc1CC + hydrogen atom, [H] | 128.4 |
| C-H | C#Cc1[c]occ1CC + hydrogen atom, [H] | 120.2 |
| C-H | C#Cc1co[c]c1CC + hydrogen atom, [H] | 120.1 |
| C-C | C#Cc1[c]coc1 + ethyl radical, [CH2]C | 111.4 |
| C-H | C#Cc1cocc1C[CH2] + hydrogen atom, [H] | 102.1 |
| C-H | C#Cc1cocc1[CH]C + hydrogen atom, [H] | 88.5 |
| C-C | C#Cc1cocc1[CH2] + methyl radical, [CH3] | 78.8 |

**C=CC=Cc1cccc(Oc2ccccc2)c1**

| bond | radicals formed | enthalpy of homolysis (kcal/mol) |
| --- | --- | --- |
| C-C | [CH]=CC=C + [c]1cccc(Oc2ccccc2)c1 | 118.3 |
| C-C | vinyl radical, [CH]=C + [CH]=Cc1cccc(Oc2ccccc2)c1 | 117.8 |
| C-H | C=CC=Cc1cc[c]c(Oc2ccccc2)c1 + hydrogen atom, [H] | 115.2 |
| C-H | C=CC=Cc1cccc(Oc2[c]cccc2)c1 + hydrogen atom, [H] | 114.9 |
| C-H | C=CC=Cc1[c]ccc(Oc2ccccc2)c1 + hydrogen atom, [H] | 113.8 |
| C-H | C=CC=Cc1cccc(Oc2cc[c]cc2)c1 + hydrogen atom, [H] | 113.4 |
| C-H | C=CC=Cc1[c]c(Oc2ccccc2)ccc1 + hydrogen atom, [H] | 112.8 |
| C-H | C=CC=Cc1c[c]cc(Oc2ccccc2)c1 + hydrogen atom, [H] | 112.8 |
| C-H | C=CC=Cc1cccc(Oc2c[c]ccc2)c1 + hydrogen atom, [H] | 112.8 |
| C-H | [CH]=CC=Cc1cccc(Oc2ccccc2)c1 + hydrogen atom, [H] | 111.9 |
| C-H | C=CC=[C]c1cccc(Oc2ccccc2)c1 + hydrogen atom, [H] | 106.0 |
| C-H | C=C[C]=Cc1cccc(Oc2ccccc2)c1 + hydrogen atom, [H] | 102.4 |
| C-H | C=[C]C=Cc1cccc(Oc2ccccc2)c1 + hydrogen atom, [H] | 97.4 |
| C-O | C=CC=Cc1c[c]ccc1 + phenoxy radical, [O]c1ccccc1 | 81.2 |
| C-O | C=CC=Cc1cccc([O])c1 + phenyl radical, [c]1ccccc1 | 81.1 |

**CC(C)(C)C=C(CO)C1CC1**

| bond | radicals formed | enthalpy of homolysis (kcal/mol) |
| --- | --- | --- |
| C-H | CC(C)(C)C=C(CO)C1[CH]C1 + hydrogen atom, [H] | 108.5 |
| C-H | CC(C)(C)[C]=C(CO)C1CC1 + hydrogen atom, [H] | 105.8 |
| O-H | CC(C)(C)C=C(C[O])C1CC1 + hydrogen atom, [H] | 104.6 |
| C-C | CC(C)(C)C=[C]CO + [CH]1CC1 | 104.2 |
| C-H | [CH2]C(C)(C)C=C(CO)C1CC1 + hydrogen atom, [H] | 102.2 |
| C-H | CC(C)(C)C=C(CO)[C]1CC1 + hydrogen atom, [H] | 94.1 |
| C-C | tert-butyl radical, C[C](C)C + [CH]=C(CO)C1CC1 | 94.0 |
| C-C | CC(C)(C)C=[C]C1CC1 + [CH2]O | 89.1 |
| C-O | [CH2]C(=CC(C)(C)C)C1CC1 + hydroxyl radical, [OH] | 79.5 |
| C-H | CC(C)(C)C=C([CH]O)C1CC1 + hydrogen atom, [H] | 79.4 |
| C-C | methyl radical, [CH3] + C[C](C)C=C(CO)C1CC1 | 70.5 |